Calculated reaction enthalpies from bond strengths (gas phase, 298.15 K, bond dissociation enthalpies in kcal/mol, from a machine-learned potential, ±0.5 kcal/mol):

CN(C)C1CCC(C2CC2)CC1 + N (ammonia) → NC1CC1 (aminocyclopropane) + CN(C)C1CCCCC1 (dimethylaminocyclohexane): ΔH 10.9 kcal/mol
  broken: C-C in CN(C)C1CCC(C2CC2)CC1 98.4, N-H in N (ammonia) 107.2
  formed: C-N in NC1CC1 (aminocyclopropane) 95.6, C-H in CN(C)C1CCCCC1 (dimethylaminocyclohexane) 99.1

CN(C)C1CCC(S)CC1 + N (ammonia) → NS + CN(C)C1CCCCC1 (dimethylaminocyclohexane): ΔH 16.6 kcal/mol
  broken: S-C in CN(C)C1CCC(S)CC1 75.1, N-H in N (ammonia) 107.2
  formed: S-N in NS 66.6, C-H in CN(C)C1CCCCC1 (dimethylaminocyclohexane) 99.1